Enthalpies of isomers (computed, gas phase, 298.15 K)

C11H16FN7O3 (±4 kJ/mol)

| isomer | ΔH relative to the lowest isomer listed (kJ/mol) |
| --- | --- |
| CC[C@H](C#N)O[C@@H]1CN[C@H](N)C[C@]1(F)OC(=O)c1nn[nH]n1 | 146 |
| CCN(C(=O)N[C@H]1C[C@@H](F)NCN1)c1cnc(C(=O)O)nn1 | 0 |

C19H34O3S (±1.4 kJ/mol)

| isomer | ΔH relative to the lowest isomer listed (kJ/mol) |
| --- | --- |
| CCO[C@H]1C[C@@H](C)C[C@H]1[C@H](C)CCC(=O)[C@H]1CC[C@@H](OC)SC1 | 14 |
| CCO[C@H]1C[C@H](C)C[C@H]1[C@@H](C)CCC(=O)[C@@H]1CC[C@H](OC)SC1 | 13 |
| CCO[C@H]1C[C@H](C)C[C@H]1[C@@H](C)CCC(=O)[C@H]1CC[C@@H](OC)SC1 | 11 |
| CCO[C@H]1C[C@H](C)C[C@@H]1[C@@H](C)CCC(=O)[C@@H]1CC[C@H](OC)SC1 | 0 |

C10H13N (±0.9 kJ/mol)

| isomer | ΔH relative to the lowest isomer listed (kJ/mol) |
| --- | --- |
| N#CC/C=C\C=C/C1CCC1 | 15 |
| N#CC/C=C\C=C\C1CCC1 | 8 |
| N#CC/C=C/C=C\C1CCC1 | 5 |
| N#CC/C=C/C=C/C1CCC1 | 0 |